Reaction energies, computed (gas phase, 298.15 K, ±1.5 to 3 kJ/mol)

reaction: ΔH (kJ/mol)
- [C-]#[N+]CCF + methane (C) ⇌ CCF + methyl isocyanide ([C-]#[N+]C): 5
- [C-]#[N+]CCF ⇌ N#CCCF: -97
- [C-]#[N+]CCF + methane (C) ⇌ fluoromethane (CF) + [C-]#[N+]CC: 14
- [C-]#[N+]CCF + chlorine (ClCl) ⇌ [C-]#[N+]CC(F)Cl + hydrogen chloride (Cl): -123
- [C-]#[N+]CCF + chlorine (ClCl) ⇌ [C-]#[N+]C(Cl)CF + hydrogen chloride (Cl): -101
- [C-]#[N+]CCN ⇌ N#CCCN: -94
- [C-]#[N+]CCN + chlorine (ClCl) ⇌ [C-]#[N+]C(Cl)CN + hydrogen chloride (Cl): -112
- [C-]#[N+]CCN + methane (C) ⇌ methylamine (CN) + [C-]#[N+]CC: 21
- [C-]#[N+]CCN + methane (C) ⇌ ethylamine (CCN) + methyl isocyanide ([C-]#[N+]C): 20
- [C-]#[N+]CCN + chlorine (ClCl) ⇌ [C-]#[N+]CC(N)Cl + hydrogen chloride (Cl): -139
- [C-]#[N+]CCc1ccccc1 ⇌ N#CCCc1ccccc1: -94
- [C-]#[N+]CCc1ccccc1 + chlorine (ClCl) ⇌ [C-]#[N+]CC(Cl)c1ccccc1 + hydrogen chloride (Cl): -117
- [C-]#[N+]CCc1ccccc1 + methane (C) ⇌ toluene (Cc1ccccc1) + [C-]#[N+]CC: 11
- [C-]#[N+]CCc1ccccc1 + chlorine (ClCl) ⇌ [C-]#[N+]CCc1ccccc1Cl + hydrogen chloride (Cl): -126
- [C-]#[N+]CCc1ccccc1 + chlorine (ClCl) ⇌ [C-]#[N+]C(Cl)Cc1ccccc1 + hydrogen chloride (Cl): -109
- [C-]#[N+]CCc1ccccc1 + chlorine (ClCl) ⇌ [C-]#[N+]CCc1ccc(Cl)cc1 + hydrogen chloride (Cl): -122
- [C-]#[N+]CCc1ccccc1 + nitric acid (O[N+](=O)[O-]) ⇌ [C-]#[N+]CCc1ccccc1[N+](=O)[O-] + water (O): -121
- [C-]#[N+]CCc1ccccc1 + nitric acid (O[N+](=O)[O-]) ⇌ [C-]#[N+]CCc1cccc([N+](=O)[O-])c1 + water (O): -127
- [C-]#[N+]CCl + chlorine (ClCl) ⇌ [C-]#[N+]C(Cl)Cl + hydrogen chloride (Cl): -93
- [C-]#[N+]CCl ⇌ N#CCCl: -92
- [C-]#[N+]CCl + water (O) ⇌ [C-]#[N+]CO + hydrogen chloride (Cl): 2
- [C-]#[N+]CF ⇌ N#CCF: -79
- [C-]#[N+]CF + chlorine (ClCl) ⇌ [C-]#[N+]C(F)Cl + hydrogen chloride (Cl): -107
- [C-]#[N+]CNC(C)=O ⇌ CC(=O)NCC#N: -86
- [C-]#[N+]CNC(C)=O + water (O) ⇌ acetic acid (CC(=O)O) + [C-]#[N+]CN: 7
- [C-]#[N+]CNC(C)=O + chlorine (ClCl) ⇌ [C-]#[N+]C(Cl)NC(C)=O + hydrogen chloride (Cl): -108
- [C-]#[N+]CNC(C)=O + chlorine (ClCl) ⇌ [C-]#[N+]CNC(=O)CCl + hydrogen chloride (Cl): -109
- [C-]#[N+]CNC(C)=O + methane (C) ⇌ ethane (CC) + [C-]#[N+]CNC=O: 45